Computed positions (pm), displacements from the relaxed shape (pm), forces (nN, ±0.014) and work on the way back, half of force times distance (zJ), a distorted molecule. Atoms in the order of the SMILES, hydrogens last

## C=C[C@@H](OC/C=C/O)C(=C)C

25
positions, displacements, forces, work
C 317.8 -31.3 44.9 3.0 -2.5 -2.6 -1.576 1.792 1.230 6
C 210.3 40.9 83.0 1.5 -2.5 -0.1 1.226 -0.052 0.179 -1
C 70.6 24.6 33.7 0.8 0.4 3.8 -0.893 0.764 -2.674 5
O 68.2 -76.5 -67.3 -4.5 1.6 0.5 2.313 -0.206 0.871 5
C -50.1 -91.4 -138.7 0.4 2.0 -1.3 -1.501 -1.272 0.229 2
C -79.3 25.0 -228.3 3.1 2.1 -2.6 -1.859 -0.298 1.063 5
C -189.1 98.4 -206.4 0.4 -1.1 -1.8 -0.510 1.547 -0.177 1
O -227.1 209.8 -282.0 0.9 3.0 -3.7 -4.198 -2.612 6.145 17
C -26.7 -8.0 141.6 -0.5 1.0 -0.7 0.494 -1.513 0.712 1
C -119.4 76.7 181.2 0.0 -2.4 1.7 -2.118 1.680 0.825 1
C -10.3 -142.0 203.9 -1.3 0.8 -3.5 0.315 -1.936 1.268 3
H 307.5 -107.2 -28.4 1.6 0.8 -3.1 0.002 -0.896 -0.693 -1
H 414.2 -10.5 88.5 2.3 -1.6 -1.9 0.101 -0.042 -0.108 0
H 219.1 122.5 155.6 0.7 -0.1 -0.9 0.219 -0.610 -0.264 0
H 37.1 119.2 -15.4 0.1 0.9 0.3 0.483 -0.512 0.724 0
H -133.6 -113.8 -66.9 -1.0 -4.1 0.0 0.490 0.788 -1.081 2
H -37.1 -184.6 -196.7 0.4 -0.4 -0.6 0.069 0.745 0.193 0
H -14.1 44.7 -311.1 0.3 0.1 -3.7 0.494 0.154 -0.389 -1
H -257.3 81.3 -121.3 0.7 0.3 1.7 0.702 0.142 -1.065 1
H -164.8 217.4 -345.5 -0.2 -2.7 3.7 4.740 0.991 -5.270 12
H -190.1 54.7 264.5 -3.5 -3.9 2.8 1.122 0.247 -1.320 4
H -129.6 173.0 130.0 0.1 -1.1 1.0 -0.044 -0.435 0.512 0
H -81.1 -160.6 286.0 0.5 -3.6 -1.2 -0.067 0.463 -0.588 0
H -22.2 -226.5 132.4 -1.3 -3.8 -1.8 0.405 1.118 0.523 3
H 88.7 -151.1 252.4 -2.7 1.5 3.8 -0.413 -0.044 -0.847 1

Sum of the work: 66 zJ. Energy above the relaxed shape: 65 zJ